# Calculated conformers of CN([C@H](O)NO)[C@@H]1CCN[C@@]1(C(=O)N[C@@H]1CCON1)[N+](=O)[O-] (gas phase, atoms numbered as in the SMILES, hydrogens last, ±0.4 kJ/mol)

conformer: shape | relative energy (kJ/mol)
- 1: C1-N2-C3-O4 -168°; N2-C3-O4-H27 -80°; N2-C3-N5-O6 80°; C3-N5-O6-H29 -110°; C1-N2-C7-C8 43°; hydrogen bond O4-H···O6 2.03 Å; hydrogen bond N14-H···N2 1.78 Å | 0.0
- 2: C1-N2-C3-O4 -77°; N2-C3-O4-H27 -69°; N2-C3-N5-O6 -64°; C3-N5-O6-H29 -54°; C1-N2-C7-C8 43°; hydrogen bond N14-H···N2 2.30 Å; hydrogen bond N14-H···O6 2.03 Å | 33.7
- 3: C1-N2-C3-O4 52°; N2-C3-O4-H27 -72°; N2-C3-N5-O6 -67°; C3-N5-O6-H29 110°; C1-N2-C7-C8 -79°; hydrogen bond N14-H···O22 2.08 Å | 37.4
- 4: C1-N2-C3-O4 66°; N2-C3-O4-H27 118°; N2-C3-N5-O6 -168°; C3-N5-O6-H29 -110°; C1-N2-C7-C8 54°; hydrogen bond N14-H···O4 1.84 Å | 41.3
- 5: C1-N2-C3-O4 -85°; N2-C3-O4-H27 91°; N2-C3-N5-O6 -74°; C3-N5-O6-H29 89°; C1-N2-C7-C8 37° | 44.6